## Bond dissociation enthalpies of C=CC1CCCC(C(C)C)N1, calculated (isolated molecules, 298.15 K, ±2 kJ/mol)

{"bond": "C-H", "radicals_formed": "[CH]=CC1CCCC(C(C)C)N1 + [H]", "bond_dissociation_enthalpy_kj_per_mol": 464.7}
{"bond": "C-H", "radicals_formed": "C=[C]C1CCCC(C(C)C)N1 + [H]", "bond_dissociation_enthalpy_kj_per_mol": 456.3}
{"bond": "C-H", "radicals_formed": "[CH2]C(C)C1CCCC(C=C)N1 + [H]", "bond_dissociation_enthalpy_kj_per_mol": 424.8}
{"bond": "C-H", "radicals_formed": "C=CC1[CH]CCC(C(C)C)N1 + [H]", "bond_dissociation_enthalpy_kj_per_mol": 423.3}
{"bond": "C-H", "radicals_formed": "C=CC1CC[CH]C(C(C)C)N1 + [H]", "bond_dissociation_enthalpy_kj_per_mol": 420.0}
{"bond": "C-H", "radicals_formed": "C=CC1C[CH]CC(C(C)C)N1 + [H]", "bond_dissociation_enthalpy_kj_per_mol": 413.4}
{"bond": "C-H", "radicals_formed": "C=CC1CCCC([C](C)C)N1 + [H]", "bond_dissociation_enthalpy_kj_per_mol": 406.9}
{"bond": "N-H", "radicals_formed": "C=CC1CCCC(C(C)C)[N]1 + [H]", "bond_dissociation_enthalpy_kj_per_mol": 397.3}
{"bond": "C-C", "radicals_formed": "[CH]=C + CC(C)C1CCC[CH]N1", "bond_dissociation_enthalpy_kj_per_mol": 393.6}
{"bond": "C-H", "radicals_formed": "C=CC1CCC[C](C(C)C)N1 + [H]", "bond_dissociation_enthalpy_kj_per_mol": 381.2}
{"bond": "C-C", "radicals_formed": "C=CC1CCCC([CH]C)N1 + [CH3]", "bond_dissociation_enthalpy_kj_per_mol": 368.4}
{"bond": "C-C", "radicals_formed": "C=CC1CCC[CH]N1 + C[CH]C", "bond_dissociation_enthalpy_kj_per_mol": 336.5}
{"bond": "C-H", "radicals_formed": "C=C[C]1CCCC(C(C)C)N1 + [H]", "bond_dissociation_enthalpy_kj_per_mol": 324.9}